## Geometry and vibrations, computed (gas phase, Å, at the energy minimum)

### COC/N=C/C=C\c1ccc(C(F)(F)F)cc1, C12H12F3NO

Harmonic vibrations (cm^-1): 4, 26, 43, 50, 80, 81, 130, 152, 199, 204, 226, 262, 283, 286, 347, 368, 389, 411, 415, 481, 532, 569, 584, 605, 640, 657, 696, 746, 768, 794, 828, 858, 877, 977, 984, 997, 1006, 1007, 1036, 1075, 1090, 1101, 1117, 1131, 1151, 1177, 1190, 1204, 1208, 1213, 1232, 1257, 1289, 1331, 1344, 1358, 1366, 1414, 1433, 1455, 1481, 1502, 1504, 1521, 1555, 1617, 1657, 1668, 1692, 2986, 3001, 3018, 3058, 3134, 3146, 3155, 3184, 3187, 3199, 3208, 3217
Zero-point energy: 583 kJ/mol
Entropy at 298.15 K (vibrations below 60 cm^-1 counted as 60): 542.9 J/(mol K)
Rotational constants (GHz): 0.754, 0.196, 0.165

29
COC/N=C/C=C\c1ccc(C(F)(F)F)cc1
C 3.634 -1.642 -2.005
O 2.246 -1.499 -1.801
C 1.516 -2.323 -2.678
N 0.097 -2.201 -2.535
C -0.362 -1.355 -1.696
C -1.805 -1.196 -1.567
C -2.432 -0.403 -0.680
C -1.818 0.391 0.395
C -2.314 1.674 0.657
C -1.764 2.462 1.655
C -0.714 1.966 2.422
C -0.159 2.807 3.532
F 1.060 2.410 3.906
F -0.937 2.762 4.624
F -0.069 4.096 3.179
C -0.226 0.685 2.198
C -0.779 -0.097 1.191
H 3.915 -1.350 -3.021
H 3.954 -2.674 -1.835
H 4.134 -0.991 -1.295
H 1.778 -3.374 -2.509
H 1.765 -2.079 -3.718
H 0.294 -0.727 -1.099
H -2.393 -1.741 -2.293
H -3.508 -0.309 -0.766
H -3.131 2.057 0.060
H -2.145 3.456 1.837
H 0.577 0.298 2.807
H -0.414 -1.103 1.039

### O=[N+]([O-])C1C[C@@H]2CCC[C@H]2C1, C8H13NO2

Harmonic vibrations (cm^-1): 22, 52, 105, 159, 254, 280, 322, 372, 391, 504, 583, 613, 674, 682, 748, 767, 832, 861, 879, 904, 950, 966, 973, 980, 999, 1039, 1070, 1122, 1139, 1144, 1155, 1182, 1221, 1254, 1260, 1282, 1288, 1300, 1318, 1325, 1329, 1332, 1349, 1375, 1399, 1411, 1414, 1485, 1492, 1495, 1504, 1521, 1608, 2984, 3018, 3042, 3048, 3054, 3064, 3068, 3097, 3107, 3121, 3124, 3125, 3149
Zero-point energy: 548 kJ/mol
Entropy at 298.15 K (vibrations below 60 cm^-1 counted as 60): 406.8 J/(mol K)
Rotational constants (GHz): 2.778, 0.661, 0.621

24
O=[N+]([O-])C1C[C@@H]2CCC[C@H]2C1
O 2.482 3.252 0.696
N 1.991 2.297 0.113
O 2.446 1.785 -0.900
C 0.743 1.695 0.688
C -0.345 1.546 -0.407
C -0.355 0.053 -0.678
C -1.544 -0.746 -1.183
C -1.243 -2.178 -0.647
C -0.128 -2.029 0.432
C -0.128 -0.535 0.704
C 1.054 0.268 1.220
H 0.457 2.383 1.476
H -1.302 1.861 0.014
H -0.130 2.169 -1.272
H 0.526 -0.192 -1.282
H -2.463 -0.358 -0.739
H -1.664 -0.726 -2.264
H -0.913 -2.833 -1.451
H -2.141 -2.626 -0.224
H 0.839 -2.327 0.023
H -0.320 -2.641 1.311
H -1.012 -0.290 1.308
H 1.176 0.265 2.301
H 1.975 -0.093 0.763